**Calculated conformers (isolated molecules, atoms numbered as in the SMILES, hydrogens last, from a machine-learned potential, ±0.4 kJ/mol)**

**CC(=O)[C@@H]1C[C@@H]2NCSC[C@H]2N(C)[C@](C(F)F)([N+](=O)[O-])C1**

conformer: shape | ΔE (kJ/mol)
1: C1-C2-C4-C5 -87°; N12-C14-C15-F16 65°; N12-C14-N18-O19 57° | 0.0
2: C1-C2-C4-C5 72°; N12-C14-C15-F16 -66°; N12-C14-N18-O19 -174° | 6.3
3: C1-C2-C4-C5 -153°; N12-C14-C15-F16 157°; N12-C14-N18-O19 -176° | 6.6
4: C1-C2-C4-C5 -25°; N12-C14-C15-F16 51°; N12-C14-N18-O19 -46°; C5 on C6 equatorial; N12 on C11 equatorial | 16.4
5: C1-C2-C4-C5 171°; N12-C14-C15-F16 62°; N12-C14-N18-O19 97°; C5 on C6 equatorial; N12 on C11 equatorial | 17.3

**CC(=O)[C@@H]1C[C@H]2NCSC[C@@H]2N(C)[C@@](C(F)F)([N+](=O)[O-])C1**

1: C1-C2-C4-C5 -83°; N12-C14-C15-F16 67°; N12-C14-N18-O19 -11°; C5 on C6 equatorial; N12 on C11 equatorial | 0.0
2: C1-C2-C4-C5 50°; N12-C14-C15-F16 -65°; N12-C14-N18-O19 -53°; C5 on C6 equatorial; N12 on C11 equatorial | 5.4
3: C1-C2-C4-C5 71°; N12-C14-C15-F16 66°; N12-C14-N18-O19 171°; C5 on C6 equatorial; N12 on C11 equatorial | 8.5
4: C1-C2-C4-C5 77°; N12-C14-C15-F16 -79°; N12-C14-N18-O19 128°; C5 on C6 equatorial; N12 on C11 equatorial | 8.8
5: C1-C2-C4-C5 -65°; N12-C14-C15-F16 53°; N12-C14-N18-O19 34°; C5 on C6 equatorial; N12 on C11 equatorial | 10.9

**Fc1ccc(C2CC2)nn1**

conformer: shape; ΔE (kJ/mol)
1: C4-C5-C6-C7 145°; 0.0
2: C4-C5-C6-C7 -35°; 4.9

**C=C(CO/C=C\[C@@H]1CO1)Oc1ccccc1**

conformer: shape | ΔE (kJ/mol)
1: C1-C2-C3-O4 119°; C2-C3-O4-C5 -66°; C3-O4-C5-C6 162°; C5-C6-C7-C8 -155°; C1-C2-O10-C11 -15° | 0.0
2: C1-C2-C3-O4 -3°; C2-C3-O4-C5 80°; C3-O4-C5-C6 -168°; C5-C6-C7-C8 -150°; C1-C2-O10-C11 111° | 4.5
3: C1-C2-C3-O4 -5°; C2-C3-O4-C5 82°; C3-O4-C5-C6 -163°; C5-C6-C7-C8 -152°; C1-C2-O10-C11 112° | 4.6
4: C1-C2-C3-O4 115°; C2-C3-O4-C5 91°; C3-O4-C5-C6 -163°; C5-C6-C7-C8 -149°; C1-C2-O10-C11 123° | 5.5
5: C1-C2-C3-O4 11°; C2-C3-O4-C5 -176°; C3-O4-C5-C6 -163°; C5-C6-C7-C8 -152°; C1-C2-O10-C11 -111° | 7.6